Effects of one substituent (calculated, isolated molecules, 298.15 K, ±2 kJ/mol)

**Bond dissociation enthalpy**

| substituent | molecule | product | bond dissociation enthalpy (kJ/mol) |
| --- | --- | --- | --- |
| H | dimethylphosphinobenzene (CP(C)c1ccccc1) | CP(C)c1[c]cccc1 + [H] | 466 |
| ethyl | CCc1cccc(P(C)C)c1 | CCc1cc[c]c(P(C)C)c1 + [H] | 467 |
| methyl | Cc1cccc(P(C)C)c1 | Cc1cc[c]c(P(C)C)c1 + [H] | 467 |
| allyl | C=CCc1cccc(P(C)C)c1 | C=CCc1cc[c]c(P(C)C)c1 + [H] | 467 |
| ethynyl | C#Cc1cccc(P(C)C)c1 | C#Cc1cc[c]c(P(C)C)c1 + [H] | 469 |

**Deprotonation enthalpy**

| substituent | molecule | product | deprotonation enthalpy (kJ/mol) |
| --- | --- | --- | --- |
| cyanomethyl | CC(=O)OC(CC#N)Cc1ccc(N)cc1 | [CH2-]C(=O)OC(CC#N)Cc1ccc(N)cc1 | 1520 |
| ethynyl | C#CC(Cc1ccc(N)cc1)OC(C)=O | C#CC(Cc1ccc(N)cc1)OC([CH2-])=O | 1526 |
| methylthio | CSC(Cc1ccc(N)cc1)OC(C)=O | [CH2-]C(=O)OC(Cc1ccc(N)cc1)SC | 1526 |
| aminomethyl | CC(=O)OC(CN)Cc1ccc(N)cc1 | [CH2-]C(=O)OC(CN)Cc1ccc(N)cc1 | 1531 |
| H | CC(=O)OCCc1ccc(N)cc1 | [CH2-]C(=O)OCCc1ccc(N)cc1 | 1545 |

**Proton affinity**

| substituent | molecule | product | proton affinity (kJ/mol) |
| --- | --- | --- | --- |
| difluoromethyl | COC(=N)CC(F)F | C[OH+]C(=N)CC(F)F | 742 |
| silyl | COC(=N)C[SiH3] | C[OH+]C(=N)C[SiH3] | 774 |
| isopropyl | COC(=N)CC(C)C | C[OH+]C(=N)CC(C)C | 781 |
| propynyl | CC#CCC(=N)OC | CC#CCC(=N)[OH+]C | 785 |
| tert-butyl | COC(=N)CC(C)(C)C | C[OH+]C(=N)CC(C)(C)C | 788 |